Calculated positions (Å), relaxed molecules. Atoms in no particular order

atom x y z
H1 1.576 -1.706 -3.660
O2 -0.252 2.288 2.472
H3 -1.144 -2.697 -0.696
C4 0.023 1.445 4.681
C5 2.007 0.999 0.489
C6 -0.194 1.320 3.198
C7 1.387 -0.109 0.886
H8 -0.710 0.850 5.225
C9 -1.802 -0.063 -3.883
C10 -0.753 -1.700 -0.536
H11 1.942 -1.024 1.068
C12 -0.494 -0.883 -1.564
H13 3.076 1.019 0.340
H14 1.096 -0.003 -3.787
P15 -0.805 -1.468 -3.242
C16 -0.359 -0.088 2.665
H17 -0.036 2.487 4.982
H18 -1.932 -0.175 -4.960
H19 0.278 -0.777 3.223
H20 -0.082 0.107 -1.406
H21 -1.392 -0.390 2.860
H22 0.725 -1.137 -5.101
H23 1.009 1.047 4.929
H24 -2.787 -0.075 -3.419
C25 0.804 -1.028 -4.018
H26 1.457 1.915 0.319
O27 -0.605 -1.466 0.788
H28 -1.328 0.899 -3.684
C29 -0.084 -0.192 1.175
H30 -0.623 0.602 0.656

Bonds of each atom but hydrogen, with their lengths:
O2: C6 1.211
C4: C6 1.504, H8 1.090, H17 1.086, H23 1.092
C5: C7 1.330, H13 1.080, H26 1.082
C6: O2 1.211, C4 1.504, C16 1.515
C7: C5 1.330, H11 1.086, C29 1.501
C9: P15 1.838, H18 1.091, H24 1.089, H28 1.091
C10: H3 1.083, C12 1.338, O27 1.353
C12: C10 1.338, P15 1.804, H20 1.084
P15: C9 1.838, C12 1.804, C25 1.840
C16: C6 1.515, H19 1.092, H21 1.094, C29 1.519
C25: H1 1.088, H14 1.091, P15 1.840, H22 1.091
O27: C10 1.353, C29 1.430
C29: C7 1.501, C16 1.519, O27 1.430, H30 1.091

Double bonds: O2=C6, C5=C7, C10=C12

SMILES: C=C[C@H](CC(C)=O)O/C=C/P(C)C

Atoms in the order of the SMILES: C5, C7, C29, C16, C6, C4, O2, O27, C10, C12, P15, C9, C25

---

atom x y z
H1 -1.383 -0.530 -0.834
H2 -1.266 2.810 0.928
C3 -1.229 0.531 -0.629
H4 1.985 -0.351 -0.924
H5 -1.146 1.079 -1.569
C6 2.009 -1.209 -0.249
C7 0.226 -0.334 1.001
H8 -2.118 3.285 -0.582
C9 2.424 -2.461 -0.980
H10 -2.983 3.310 0.978
C11 -2.213 2.813 0.395
H12 3.418 -2.333 -1.406
H13 2.705 -0.979 0.563
O14 0.714 -1.428 0.299
O15 -2.780 0.513 1.542
H16 -0.663 -0.662 1.532
H17 2.443 -3.310 -0.300
S18 -2.756 1.116 0.185
O19 -0.088 0.756 0.143
H20 0.973 0.066 1.688
H21 1.726 -2.679 -1.785

Bonds of each atom but hydrogen, with their lengths:
C3: H1 1.092, H5 1.091, S18 1.827, O19 1.396
C6: H4 1.092, C9 1.508, H13 1.094, O14 1.423
C7: O14 1.388, H16 1.086, O19 1.422, H20 1.091
C9: C6 1.508, H12 1.089, H17 1.088, H21 1.088
C11: H2 1.087, H8 1.089, H10 1.086, S18 1.794
O14: C6 1.423, C7 1.388
O15: S18 1.485
S18: C3 1.827, C11 1.794, O15 1.485
O19: C3 1.396, C7 1.422

Double bond: O15=S18

SMILES: CCOCOC[S@](C)=O

Atoms in the order of the SMILES: C9, C6, O14, C7, O19, C3, S18, C11, O15

---

atom x y z
H1 -3.401 -0.566 -1.531
N2 -2.921 -1.255 -2.094
H3 2.566 -0.598 2.084
H4 1.600 1.849 -0.446
C5 -0.702 -0.435 -1.462
O6 0.733 2.169 2.621
H7 0.458 -1.829 1.407
C8 -1.661 -0.705 -2.592
H9 2.024 1.131 3.757
H10 0.154 2.026 1.868
H11 -1.167 -2.239 -0.409
C12 0.355 -1.110 0.604
C13 1.149 0.040 0.611
H14 -0.028 1.439 -2.254
C15 0.079 0.716 -1.454
C16 2.081 0.323 1.756
C17 -0.556 -1.347 -0.416
H18 0.583 0.217 3.300
H19 -1.778 0.215 -3.176
C20 0.996 0.950 -0.432
C21 1.333 0.928 2.941
H22 -1.225 -1.450 -3.261
H23 2.860 1.019 1.441
H24 -3.531 -1.487 -2.866

Bonds of each atom but hydrogen, with their lengths:
N2: H1 1.011, C8 1.462, H24 1.011
C5: C8 1.506, C15 1.391, C17 1.395
O6: H10 0.961, C21 1.415
C8: N2 1.462, C5 1.506, H19 1.096, H22 1.092
C12: H7 1.083, C13 1.397, C17 1.388
C13: C12 1.397, C16 1.503, C20 1.393
C15: C5 1.391, H14 1.084, C20 1.393
C16: H3 1.091, C13 1.503, C21 1.526, H23 1.091
C17: C5 1.395, H11 1.081, C12 1.388
C20: H4 1.083, C13 1.393, C15 1.393
C21: O6 1.415, H9 1.088, C16 1.526, H18 1.094

Aromatic bonds: C5:C15, C5:C17, C12:C13, C12:C17, C13:C20, C15:C20

SMILES: NCc1ccc(CCO)cc1

Atoms in the order of the SMILES: N2, C8, C5, C15, C20, C13, C16, C21, O6, C12, C17

---

atom x y z
H1 -2.872 0.780 -0.223
O2 2.227 -1.654 -1.007
C3 -1.898 0.558 0.194
C4 -0.757 0.810 -0.552
H5 1.640 1.618 -1.516
C6 0.599 -0.013 1.237
H7 1.573 -0.228 1.660
C8 1.749 0.743 -0.874
H9 2.612 0.903 -0.229
C10 1.041 -0.637 -2.803
H11 -0.446 -0.692 2.984
C12 0.513 0.528 -0.046
C13 -0.539 -0.270 1.990
N14 -2.954 -0.303 2.199
H15 1.442 -1.754 -0.458
H16 -3.766 0.234 1.948
C17 -1.805 0.012 1.476
H18 -0.857 1.227 -1.546
H19 3.024 -0.311 -2.261
H20 -2.826 -0.339 3.195
N21 0.223 -0.739 -3.615
C22 2.074 -0.473 -1.754

Bonds of each atom but hydrogen, with their lengths:
O2: H15 0.963, C22 1.406
C3: H1 1.083, C4 1.386, C17 1.397
C4: C3 1.386, C12 1.396, H18 1.083
C6: H7 1.083, C12 1.395, C13 1.389
C8: H5 1.091, H9 1.089, C12 1.503, C22 1.536
C10: N21 1.157, C22 1.481
C12: C4 1.396, C6 1.395, C8 1.503
C13: C6 1.389, H11 1.084, C17 1.395
N14: H16 1.005, C17 1.394, H20 1.005
C17: C3 1.397, C13 1.395, N14 1.394
N21: C10 1.157
C22: O2 1.406, C8 1.536, C10 1.481, H19 1.089

Triple bond: C10#N21
Aromatic bonds: C3:C4, C3:C17, C4:C12, C6:C12, C6:C13, C13:C17

SMILES: N#C[C@H](O)Cc1ccc(N)cc1

Atoms in the order of the SMILES: N21, C10, C22, O2, C8, C12, C4, C3, C17, N14, C13, C6

---

atom x y z
C1 -0.357 0.535 -0.079
H2 2.141 0.027 -1.975
H3 -1.261 -0.603 1.588
C4 0.419 -0.327 -0.741
O5 -2.227 1.256 1.300
F6 0.387 -1.966 0.993
F7 2.030 -1.986 -0.390
F8 0.082 -2.628 -1.032
H9 0.718 0.992 -2.392
C10 1.055 0.016 -2.058
C11 -1.090 0.385 1.194
H12 -0.546 2.406 1.890
H13 -0.500 1.511 -0.530
C14 -1.105 1.511 2.135
C15 0.721 -1.722 -0.277
H16 -1.256 1.314 3.189
H17 0.791 -0.721 -2.816

Bonds of each atom but hydrogen, with their lengths:
C1: C4 1.335, C11 1.477, H13 1.085
C4: C1 1.335, C10 1.502, C15 1.501
O5: C11 1.436, C14 1.422
F6: C15 1.336
F7: C15 1.340
F8: C15 1.341
C10: H2 1.089, C4 1.502, H9 1.085, H17 1.090
C11: C1 1.477, H3 1.077, O5 1.436, C14 1.468
C14: O5 1.422, C11 1.468, H12 1.083, H16 1.083
C15: C4 1.501, F6 1.336, F7 1.340, F8 1.341

Double bond: C1=C4

SMILES: C/C(=C/[C@H]1CO1)C(F)(F)F

Atoms in the order of the SMILES: C10, C4, C1, C11, C14, O5, C15, F6, F8, F7

---

atom x y z
C1 0.237 -0.251 -1.861
H2 -1.358 -2.287 -0.616
C3 -1.612 -1.461 0.048
N4 -1.053 0.353 -1.599
H5 -2.590 2.314 -0.921
C6 0.663 -1.950 1.236
C7 1.311 1.469 -0.206
C8 -0.522 -1.315 1.048
H9 4.400 0.332 -0.359
H10 -4.313 1.845 -0.802
H11 1.051 -2.756 0.638
C12 0.429 -0.349 2.763
C13 3.368 0.627 -0.376
H14 2.239 -1.549 2.798
H15 3.060 2.332 0.931
H16 0.459 2.064 0.069
C17 1.284 -1.317 2.360
C18 -1.827 -0.201 -0.762
H19 -2.553 -1.702 0.541
O20 -0.682 -0.333 1.977
C21 2.668 1.605 0.242
O22 -3.029 0.336 -0.479
H23 0.272 -1.326 -1.657
O24 2.551 -0.111 -1.180
H25 0.455 0.380 3.551
H26 -3.338 1.399 -2.234
C27 -3.331 1.554 -1.159
C28 1.302 0.418 -1.061
H29 0.457 -0.122 -2.922

Bonds of each atom but hydrogen, with their lengths:
C1: N4 1.448, H23 1.095, C28 1.491, H29 1.091
C3: H2 1.090, C8 1.486, C18 1.513, H19 1.089
N4: C1 1.448, C18 1.268
C6: C8 1.357, H11 1.076, C17 1.432
C7: H16 1.075, C21 1.435, C28 1.355
C8: C3 1.486, C6 1.357, O20 1.361
C12: C17 1.353, O20 1.361, H25 1.074
C13: H9 1.073, C21 1.352, O24 1.363
C17: C6 1.432, C12 1.353, H14 1.076
C18: C3 1.513, N4 1.268, O22 1.347
O20: C8 1.361, C12 1.361
C21: C7 1.435, C13 1.352, H15 1.076
O22: C18 1.347, C27 1.427
O24: C13 1.363, C28 1.362
C27: H5 1.088, H10 1.085, O22 1.427, H26 1.086
C28: C1 1.491, C7 1.355, O24 1.362

Double bond: N4=C18
Aromatic bonds: C6:C8, C6:C17, C7:C21, C7:C28, C8:O20, C12:C17, C12:O20, C13:C21, C13:O24, O24:C28

SMILES: CO/C(Cc1ccco1)=N/Cc1ccco1

Atoms in the order of the SMILES: C27, O22, C18, C3, C8, C6, C17, C12, O20, N4, C1, C28, C7, C21, C13, O24